Enthalpies of isomers (computed, gas phase, 298.15 K)

**C8H10O5 (±1 kJ/mol)**

isomer	ΔH relative to the lowest isomer listed (kJ/mol)
CC(=O)O/C=C\C(=O)COC(C)=O	2
CC(=O)O/C=C/C(=O)COC(C)=O	0

**C7H9NO4 (±0.9 kJ/mol)**

isomer	ΔH relative to the lowest isomer listed (kJ/mol)
CC(=O)N[C@H]1COC(=O)[C@H]1C=O	3
CC(=O)N[C@H]1COC(=O)[C@@H]1C=O	0

**C9H14N2 (±2 kJ/mol)**

isomer	ΔH relative to the lowest isomer listed (kJ/mol)
CCc1ccnc(N(C)C)c1	0
C=Cc1cc(C(C)(C)C)[nH]n1	48

**C4H7NO2 (±0.7 kJ/mol)**

isomer	ΔH relative to the lowest isomer listed (kJ/mol)
CC(=O)O/C=C/N	13
CC(=O)O/C=C\N	0

**C9H13FO (±0.9 kJ/mol)**

isomer	ΔH relative to the lowest isomer listed (kJ/mol)
O=C[C@H]1C[C@@H]2CCC[C@H](F)[C@H]21	22
O=C[C@H]1C[C@H]2CCC[C@H](F)[C@H]21	0
O=C[C@H]1C[C@H]2CCC[C@@H](F)[C@H]21	7
O=C[C@H]1C[C@H]2CCC[C@@H](F)[C@@H]21	19

**C6H6N6 (±2 kJ/mol)**

isomer	ΔH relative to the lowest isomer listed (kJ/mol)
CCc1nnc2nncnc2n1	195
C=CN(N)c1ncnc(C#N)n1	122
C(=N/c1ncc[nH]1)/c1ncn[nH]1	0

**C9H9F3O (±2 kJ/mol)**

isomer	ΔH relative to the lowest isomer listed (kJ/mol)
Cc1cccc(OCC(F)(F)F)c1	33
CCOc1cccc(C(F)(F)F)c1	27
C#C[C@H](C=C)OC/C=C/C(F)(F)F	349
CCc1ccccc1OC(F)(F)F	0
OC[C@H](c1ccccc1)C(F)(F)F	7

**C6H7NO (±0.8 kJ/mol)**

isomer	ΔH relative to the lowest isomer listed (kJ/mol)
C/N=C\c1ccco1	12
C/N=C/c1ccco1	0